# Calculated conformers of C/C=C\OCCc1ccccc1 (gas phase, atoms numbered as in the SMILES, hydrogens last, ±0.004 eV)

conformer,shape,relative energy (eV)
1,C2-C3-O4-C5 -156°; C3-O4-C5-C6 72°; O4-C5-C6-C7 60°; C5-C6-C7-C8 -86°,0.000
2,C2-C3-O4-C5 -161°; C3-O4-C5-C6 76°; O4-C5-C6-C7 179°; C5-C6-C7-C8 89°,0.018
3,C2-C3-O4-C5 -169°; C3-O4-C5-C6 -177°; O4-C5-C6-C7 -178°; C5-C6-C7-C8 -91°,0.019